# Reaction enthalpies from bond strengths (calculated, isolated molecules, 298.15 K, bond dissociation enthalpies in kcal/mol, ±0.5 kcal/mol)

C#CC1CCCC(F)C1 + methane, C -> CC1CCCC(F)C1 + acetylene, C#C
Broken: C-C in C#CC1CCCC(F)C1 124.1, C-H in methane, C 104.7
Formed: C-C in CC1CCCC(F)C1 89.2, C-H in acetylene, C#C 133.2
ΔH = 228.8 - 222.4 = 6.4 kcal/mol

NCOC(=O)C(N)Cl + hydrogen bromide, Br -> NCBr + NC(Cl)C(=O)O
Broken: C-O in NCOC(=O)C(N)Cl 90.9, Br-H in hydrogen bromide, Br 87.2
Formed: C-Br in NCBr 68.1, O-H in NC(Cl)C(=O)O 112.2
ΔH = 178.1 - 180.3 = -2.2 kcal/mol

ON=Cc1c[nH]cn1 + hydrogen, [H][H] -> C=NO + imidazole, c1c[nH]cn1
Broken: C-C in ON=Cc1c[nH]cn1 119.4, H-H in hydrogen, [H][H] 104.1
Formed: C-H in C=NO 105.3, C-H in imidazole, c1c[nH]cn1 117.5
ΔH = 223.5 - 222.8 = 0.7 kcal/mol